Enthalpies of isomers, calculated (isolated molecules, 298.15 K)

C10H10BF3N2O2 (±0.8 kcal/mol):

{"isomer": "N#C[C@](N)(CB(O)O)c1ccc(C(F)(F)F)cc1", "relative_enthalpy_kcal_per_mol": 0.0}
{"isomer": "N#C[C@](N)(Cc1ccc(C(F)(F)F)cc1)B(O)O", "relative_enthalpy_kcal_per_mol": 2.9}

C10H9ClO3 (±0.2 kcal/mol):

{"isomer": "O=C(/C=C/Cl)OCOc1ccccc1", "relative_enthalpy_kcal_per_mol": 0.0}
{"isomer": "O=C(/C=C\\Cl)OCOc1ccccc1", "relative_enthalpy_kcal_per_mol": 3.0}

C7H16NP (±0.19 kcal/mol):

{"isomer": "CP(C)[C@H]1CC[C@@H]1CN", "relative_enthalpy_kcal_per_mol": 0.0}
{"isomer": "CP(C)[C@H]1CC[C@H]1CN", "relative_enthalpy_kcal_per_mol": 0.8}

C12H9NO (±0.6 kcal/mol):

{"isomer": "O=C(c1ccccc1)c1cccnc1", "relative_enthalpy_kcal_per_mol": 0.0}
{"isomer": "COc1ccc2cccc(C#N)c2c1", "relative_enthalpy_kcal_per_mol": 0.8}
{"isomer": "O=Cc1ncccc1-c1ccccc1", "relative_enthalpy_kcal_per_mol": 4.3}
{"isomer": "C=Cc1ccc2ccc(C=O)nc2c1", "relative_enthalpy_kcal_per_mol": 6.2}
{"isomer": "C=C/C=C/C(=O)c1ccc(C#N)cc1", "relative_enthalpy_kcal_per_mol": 24.4}

C13H16O4S (±0.8 kcal/mol):

{"isomer": "C=C[C@H](OC(=O)CS(C)(=O)=O)c1ccc(C)cc1", "relative_enthalpy_kcal_per_mol": 0.0}
{"isomer": "C=CO[C@H](/C=C/c1ccc(OC)cc1)S(C)(=O)=O", "relative_enthalpy_kcal_per_mol": 38.7}
{"isomer": "C=C[C@H](O/C=C/S(C)(=O)=O)c1ccc(OC)cc1", "relative_enthalpy_kcal_per_mol": 39.3}

C13H18O4 (±0.7 kcal/mol):

{"isomer": "CC(C)(C)COC(=O)OCOc1ccccc1", "relative_enthalpy_kcal_per_mol": 0.0}
{"isomer": "COc1ccc([C@H](CCCO)OC(C)=O)cc1", "relative_enthalpy_kcal_per_mol": 7.6}
{"isomer": "COc1ccc([C@H](O)CC(=O)CCCO)cc1", "relative_enthalpy_kcal_per_mol": 19.4}
{"isomer": "COCC(=O)O[C@H](C)Cc1ccc(OC)cc1", "relative_enthalpy_kcal_per_mol": 19.5}
{"isomer": "COC(=O)C(CCc1ccccc1)(OC)OC", "relative_enthalpy_kcal_per_mol": 20.8}
{"isomer": "COC[C@H](O)CC(=O)Cc1ccc(OC)cc1", "relative_enthalpy_kcal_per_mol": 29.1}
{"isomer": "COc1ccc(C(CC(C)=O)(OC)OC)cc1", "relative_enthalpy_kcal_per_mol": 31.2}
{"isomer": "COc1ccc(C(C[C@H]2CO2)(OC)OC)cc1", "relative_enthalpy_kcal_per_mol": 59.7}

C9H18O2Si (±0.5 kcal/mol):

{"isomer": "CC[C@H]1COC(=O)[C@@H]1[Si](C)(C)C", "relative_enthalpy_kcal_per_mol": 0.0}
{"isomer": "C=C[C@H](C)OC(=O)C[Si](C)(C)C", "relative_enthalpy_kcal_per_mol": 12.3}
{"isomer": "C[Si](C)(C)[C@H]1CC[C@@H]1CC(=O)O", "relative_enthalpy_kcal_per_mol": 13.1}
{"isomer": "C=C[C@H](OC(=O)CC)[Si](C)(C)C", "relative_enthalpy_kcal_per_mol": 19.2}
{"isomer": "COC(=O)[C@H]1CC[C@@H]1[Si](C)(C)C", "relative_enthalpy_kcal_per_mol": 23.9}

C8H9BN2O4 (±0.7 kcal/mol):

{"isomer": "O=C(Cc1ccncc1)O/N=C/B(O)O", "relative_enthalpy_kcal_per_mol": 0.0}
{"isomer": "N=C(Cc1ccc([N+](=O)[O-])cc1)B(O)O", "relative_enthalpy_kcal_per_mol": 30.4}
{"isomer": "O=[N+]([O-])c1ccc(C/N=C/B(O)O)cc1", "relative_enthalpy_kcal_per_mol": 37.8}
{"isomer": "O=[N+]([O-])c1ccc([C@H]2N[C@H]2B(O)O)cc1", "relative_enthalpy_kcal_per_mol": 45.2}